Calculated conformers (gas phase, atoms numbered as in the SMILES, hydrogens last, machine-learned potential, ±0.4 kJ/mol)

**C[S@@](=O)[C@H](C=O)/C=C\CN**

conformer	shape	relative energy (kJ/mol)
1	C1-S2-C4-C5 78°; S2-C4-C5-O6 -97°; S2-C4-C7-C8 -83°; C7-C8-C9-N10 113°; C8-C9-N10-H20 -75°; hydrogen bond N10-H···O3 2.22 Å	0.0
2	C1-S2-C4-C5 -166°; S2-C4-C5-O6 -131°; S2-C4-C7-C8 68°; C7-C8-C9-N10 116°; C8-C9-N10-H20 174°	10.1

**C=CCOC(=S)CF**

conformer	shape	relative energy (kJ/mol)
1	C1-C2-C3-O4 0°; C2-C3-O4-C5 179°; C3-O4-C5-S6 1°; O4-C5-C7-F8 17°	0.0
2	C1-C2-C3-O4 123°; C2-C3-O4-C5 179°; C3-O4-C5-S6 -1°; O4-C5-C7-F8 -18°	0.5
3	C1-C2-C3-O4 123°; C2-C3-O4-C5 178°; C3-O4-C5-S6 0°; O4-C5-C7-F8 180°	0.7
4	C1-C2-C3-O4 115°; C2-C3-O4-C5 85°; C3-O4-C5-S6 -1°; O4-C5-C7-F8 -25°	1.7
5	C1-C2-C3-O4 3°; C2-C3-O4-C5 -175°; C3-O4-C5-S6 1°; O4-C5-C7-F8 -178°	2.1